Bond dissociation enthalpies of CC(=O)Oc1ccc(C(=O)O)nn1, calculated (gas phase, 298.15 K, ±2 kJ/mol)

{"bond": "C-C", "radicals_formed": "[CH3] (methyl radical) + O=[C]Oc1ccc(C(=O)O)nn1", "bond_dissociation_enthalpy_kj_per_mol": 394}
{"bond": "C-O", "radicals_formed": "C[C]=O (acetyl radical) + [O]c1ccc(C(=O)O)nn1", "bond_dissociation_enthalpy_kj_per_mol": 353}
{"bond": "C-O", "radicals_formed": "CC([O])=O + O=C(O)c1cc[c]nn1", "bond_dissociation_enthalpy_kj_per_mol": 416}
{"bond": "C-C", "radicals_formed": "CC(=O)Oc1cc[c]nn1 + O=[C]O", "bond_dissociation_enthalpy_kj_per_mol": 434}
{"bond": "C-O", "radicals_formed": "CC(=O)Oc1ccc([C]=O)nn1 + [OH] (hydroxyl radical)", "bond_dissociation_enthalpy_kj_per_mol": 473}
{"bond": "C-H", "radicals_formed": "[CH2]C(=O)Oc1ccc(C(=O)O)nn1 + [H] (hydrogen atom)", "bond_dissociation_enthalpy_kj_per_mol": 413}
{"bond": "C-H", "radicals_formed": "CC(=O)Oc1[c]cc(C(=O)O)nn1 + [H] (hydrogen atom)", "bond_dissociation_enthalpy_kj_per_mol": 474}
{"bond": "C-H", "radicals_formed": "CC(=O)Oc1c[c]c(C(=O)O)nn1 + [H] (hydrogen atom)", "bond_dissociation_enthalpy_kj_per_mol": 482}
{"bond": "O-H", "radicals_formed": "CC(=O)Oc1ccc(C([O])=O)nn1 + [H] (hydrogen atom)", "bond_dissociation_enthalpy_kj_per_mol": 476}